# Geometry, computed (gas phase, Å, at the energy minimum)

26
C12H11F3
C 0.635 -0.027 1.812
F -0.911 -1.016 -5.268
H 1.957 2.172 2.748
C 1.585 0.490 4.055
H -2.306 -2.165 -2.777
H -0.028 1.451 -3.005
C 0.949 -0.323 3.195
H 0.940 0.933 1.416
H 1.624 2.593 4.426
H 0.629 -1.295 3.553
H 1.739 0.123 5.063
H -1.592 -2.461 -0.434
C 0.026 0.429 -1.123
C -1.212 -0.338 -3.036
F -2.906 -0.502 -4.658
C -0.409 -0.672 -0.374
C -0.032 -0.888 1.022
C -1.651 -1.441 -2.314
F -1.429 1.045 -4.931
H -0.345 -1.836 1.448
C 2.109 1.861 3.778
C -0.371 0.596 -2.440
H 0.686 1.160 -0.678
C -1.248 -1.603 -0.997
H 3.178 1.910 3.990
C -1.615 -0.196 -4.472

Structure: C/C=C\C=C\c1ccc(C(F)(F)F)cc1

23
C11H11F
H -0.239 1.985 -4.110
H 1.451 -0.801 3.477
H 1.406 1.292 2.302
C -0.202 1.269 -0.769
H 0.384 -1.120 0.638
H -2.764 -0.670 -1.927
C -1.265 0.360 -0.758
H 0.951 2.586 -2.011
H 0.591 -3.236 1.768
C -0.510 1.537 -3.166
F -2.183 0.294 -4.247
C 0.750 -0.606 1.519
H -1.588 -0.069 0.179
C 1.081 -1.325 2.601
H 0.793 2.696 0.527
C -1.937 0.024 -1.928
C -1.539 0.614 -3.113
H 1.954 -3.258 2.892
C 0.522 1.649 0.453
H 0.320 -3.109 3.509
C 0.146 1.864 -1.987
C 0.900 0.837 1.458
C 0.979 -2.812 2.692

Structure: C/C=C/C=C\c1ccc(F)cc1

20
C9H10O
H -1.149 -3.754 -0.656
H 0.588 -4.556 1.310
O 0.531 -1.335 0.755
C -0.964 0.489 -1.104
H 1.341 3.137 0.998
H 0.520 0.935 0.434
C -0.107 2.697 -0.516
H -1.587 0.977 -1.845
C 0.998 -2.426 1.418
H -0.754 3.115 -1.282
C -1.072 -0.854 -1.021
C -0.498 -3.138 -0.061
C -0.118 1.369 -0.324
H 1.739 -2.234 2.171
C 0.741 3.656 0.252
C -0.388 -1.779 -0.152
C 0.405 -3.556 0.962
H 1.413 4.202 -0.411
H -1.765 -1.345 -1.692
H 0.126 4.399 0.762

Structure: C/C=C/C=C\c1ccco1